Conformers (computed, gas phase, atoms numbered as in the SMILES, hydrogens last, ±0.4 kJ/mol):

CN(C)CNC(=O)NCCc1ccccc1

conformer	shape	ΔE (kJ/mol)
1	C1-N2-C4-N5 -170°; N2-C4-N5-C6 74°; C4-N5-C6-O7 158°; N5-C6-N8-C9 -170°; C6-N8-C9-C10 73°; hydrogen bond N8-H···N2 2.11 Å	0.0
2	C1-N2-C4-N5 -169°; N2-C4-N5-C6 77°; C4-N5-C6-O7 145°; N5-C6-N8-C9 170°; C6-N8-C9-C10 -79°; hydrogen bond N8-H···N2 2.06 Å	2.8
3	C1-N2-C4-N5 -172°; N2-C4-N5-C6 78°; C4-N5-C6-O7 142°; N5-C6-N8-C9 163°; C6-N8-C9-C10 -113°; hydrogen bond N8-H···N2 2.07 Å	6.2
4	C1-N2-C4-N5 -171°; N2-C4-N5-C6 74°; C4-N5-C6-O7 158°; N5-C6-N8-C9 -171°; C6-N8-C9-C10 77°; hydrogen bond N8-H···N2 2.12 Å	7.2

CO/C(CCCl)=N/C[SiH3]

conformer	shape	ΔE (kJ/mol)
1	C1-O2-C3-C4 178°; O2-C3-C4-C5 -65°; C3-C4-C5-Cl6 -64°; C3-N7-C8-Si9 92°	0.0
2	C1-O2-C3-C4 178°; O2-C3-C4-C5 -88°; C3-C4-C5-Cl6 -180°; C3-N7-C8-Si9 96°	1.6
3	C1-O2-C3-C4 -178°; O2-C3-C4-C5 71°; C3-C4-C5-Cl6 180°; C3-N7-C8-Si9 101°	2.0
4	C1-O2-C3-C4 180°; O2-C3-C4-C5 -5°; C3-C4-C5-Cl6 180°; C3-N7-C8-Si9 -98°	2.6
5	C1-O2-C3-C4 180°; O2-C3-C4-C5 1°; C3-C4-C5-Cl6 -180°; C3-N7-C8-Si9 -180°	8.9

CO/C(CCCl)=N\C[SiH3]

conformer	shape	ΔE (kJ/mol)
1	C1-O2-C3-C4 -3°; O2-C3-C4-C5 -179°; C3-C4-C5-Cl6 -179°; C3-N7-C8-Si9 92°	0.0
2	C1-O2-C3-C4 -4°; O2-C3-C4-C5 115°; C3-C4-C5-Cl6 -67°; C3-N7-C8-Si9 91°	6.5
3	C1-O2-C3-C4 16°; O2-C3-C4-C5 82°; C3-C4-C5-Cl6 -177°; C3-N7-C8-Si9 -90°	6.9
4	C1-O2-C3-C4 25°; O2-C3-C4-C5 76°; C3-C4-C5-Cl6 -177°; C3-N7-C8-Si9 88°	7.1
5	C1-O2-C3-C4 0°; O2-C3-C4-C5 -180°; C3-C4-C5-Cl6 -180°; C3-N7-C8-Si9 -180°	8.0

CC(C)(C)COc1ccc2c(CN)ncnc2c1C=O

conformer	shape	ΔE (kJ/mol)
1	C1-C2-C5-O6 179°; C2-C5-O6-C7 179°; C5-O6-C7-C8 0°; C10-C11-C12-N13 -178°; C11-C12-N13-H36 -55°	0.0
2	C1-C2-C5-O6 179°; C2-C5-O6-C7 -178°; C5-O6-C7-C8 -3°; C10-C11-C12-N13 -65°; C11-C12-N13-H36 -180°	2.1
3	C1-C2-C5-O6 60°; C2-C5-O6-C7 179°; C5-O6-C7-C8 1°; C10-C11-C12-N13 -80°; C11-C12-N13-H36 -61°	3.7
4	C1-C2-C5-O6 179°; C2-C5-O6-C7 -178°; C5-O6-C7-C8 -2°; C10-C11-C12-N13 162°; C11-C12-N13-H36 156°	3.7

NC(=O)CNCc1ccccc1

conformer	shape	ΔE (kJ/mol)
1	H13-N1-C2-O3 0°; N1-C2-C4-N5 -26°; C2-C4-N5-C6 -78°; C4-N5-C6-C7 -63°; N5-C6-C7-C8 95°	0.0
2	H13-N1-C2-O3 -177°; N1-C2-C4-N5 21°; C2-C4-N5-C6 83°; C4-N5-C6-C7 177°; N5-C6-C7-C8 -110°	1.1
3	H13-N1-C2-O3 166°; N1-C2-C4-N5 26°; C2-C4-N5-C6 91°; C4-N5-C6-C7 -75°; N5-C6-C7-C8 96°	1.4
4	H13-N1-C2-O3 6°; N1-C2-C4-N5 -19°; C2-C4-N5-C6 168°; C4-N5-C6-C7 -72°; N5-C6-C7-C8 -53°	2.5

OC[C@@H]1CCO[C@@H]1C#C[C@@H]1C[C@@H](OC(F)(F)F)[C@H](O)O1

conformer	shape	ΔE (kJ/mol)
1	H21-O1-C2-C3 -57°; O1-C2-C3-C4 -167°; C11-C12-O13-C14 -152°; C12-O13-C14-F15 -177°; C12-C18-O19-H35 -158°; hydrogen bond O19-H···O1 1.93 Å	0.0
2	H21-O1-C2-C3 76°; O1-C2-C3-C4 48°; C11-C12-O13-C14 -151°; C12-O13-C14-F15 -177°; C12-C18-O19-H35 -160°; hydrogen bond O1-H···O20 2.26 Å; hydrogen bond O19-H···O1 1.93 Å	2.1
3	H21-O1-C2-C3 74°; O1-C2-C3-C4 49°; C11-C12-O13-C14 -101°; C12-O13-C14-F15 57°; C12-C18-O19-H35 -159°; hydrogen bond O1-H···O20 2.29 Å; hydrogen bond O19-H···O1 1.92 Å	2.4
4	H21-O1-C2-C3 47°; O1-C2-C3-C4 51°; C11-C12-O13-C14 -152°; C12-O13-C14-F15 -57°; C12-C18-O19-H35 -169°; hydrogen bond O1-H···O6 2.15 Å	19.3
5	H21-O1-C2-C3 -171°; O1-C2-C3-C4 -180°; C11-C12-O13-C14 -151°; C12-O13-C14-F15 -56°; C12-C18-O19-H35 -170°	20.4